Molecules in contact, computed (gas phase, best geometry found, against the relaxed molecules far apart, machine-learned potential, ±0.1 kcal/mol):

| pair | interaction energy (kcal/mol) | closest contact |
| --- | --- | --- |
| CCC(=O)CF with furan (c1ccoc1) | -3.6 | O···H 2.53 Å |
| CC=C=CC with c1cnc[nH]1 | -4.7 | C···H 2.36 Å |
| C#C[SiH2]OC with formamide (NC=O) | -5.7 | O···H 2.01 Å |